# Reaction thermochemistry, calculated (isolated molecules, 298.15 K, machine-learned potential, ±0.6 kcal/mol)

| reaction | type | heat of reaction (kcal/mol) | ΔG (kcal/mol) |
| --- | --- | --- | --- |
| O=C(O)c1cocc1Br + hydrogen chloride, Cl ⇌ O=C(O)c1cocc1Cl + hydrogen bromide, Br | exchange of bromine for chlorine | 1.6 | 1.6 |
| O=C(O)c1cocc1Br + chlorine, ClCl ⇌ O=C(O)c1c(Br)coc1Cl + hydrogen chloride, Cl | chlorination of the aromatic ring | -24.2 | -23.6 |
| O=C(O)c1cocc1Br + nitric acid, O[N+](=O)[O-] ⇌ O=C(O)c1c(Br)coc1[N+](=O)[O-] + water, O | nitration of the aromatic ring with nitric acid | -17.6 | -15.7 |
| O=C(O)c1cocc1Br + chlorine, ClCl ⇌ O=C(O)c1coc(Cl)c1Br + hydrogen chloride, Cl | chlorination of the aromatic ring | -25.6 | -25.1 |
| O=C(O)c1cocc1Br ⇌ Brc1ccoc1 + carbon dioxide, O=C=O | loss of carbon dioxide | -6.4 | -17.0 |
| O=C(O)c1cocc1Br + methane, C ⇌ Cc1cocc1Br + formic acid, O=CO | exchange of groups with methane | 6.4 | 4.1 |
| O=C(O)c1cocc1Br + methanol, CO ⇌ COC(=O)c1cocc1Br + water, O | esterification with methanol | -5.0 | -3.8 |
| O=C(O)c1cocc1Br + methylamine, CN ⇌ CNC(=O)c1cocc1Br + water, O | condensation of the acid with methylamine | -8.5 | -7.8 |